# Conformers of CC(=O)Nc1ccc2c(C(C)C)c[nH]c2c1, computed (isolated molecules, atoms numbered as in the SMILES, hydrogens last, machine-learned potential, ±0.004 eV)

| conformer | shape | relative energy (eV) |
| --- | --- | --- |
| 1 | C1-C2-N4-C5 178°; C2-N4-C5-C6 -178°; C8-C9-C10-C11 -68° | 0.000 |
| 2 | C1-C2-N4-C5 177°; C2-N4-C5-C6 -178°; C8-C9-C10-C11 63° | 0.025 |
| 3 | C1-C2-N4-C5 177°; C2-N4-C5-C6 4°; C8-C9-C10-C11 62° | 0.105 |
| 4 | C1-C2-N4-C5 -178°; C2-N4-C5-C6 -2°; C8-C9-C10-C11 118° | 0.139 |
| 5 | C1-C2-N4-C5 2°; C2-N4-C5-C6 125°; C8-C9-C10-C11 62° | 0.145 |